Calculated proton affinities of CC#CSC (isolated molecules, 298.15 K, ±1.7 kJ/mol)

ion formed	atom	proton affinity (kJ/mol)
CC#C[SH+]C	S	800